## Calculated vibrations (gas phase, harmonic)

### CC(=O)C/C(C)=C\C1CCC1, C10H16O

Harmonic vibrations (cm^-1): 39, 50, 59, 115, 126, 143, 152, 199, 220, 296, 380, 406, 427, 456, 488, 532, 618, 650, 784, 797, 810, 844, 874, 913, 918, 939, 951, 985, 996, 1035, 1041, 1063, 1078, 1110, 1132, 1195, 1204, 1220, 1250, 1254, 1257, 1270, 1282, 1285, 1298, 1344, 1392, 1399, 1422, 1471, 1481, 1484, 1486, 1491, 1492, 1502, 1517, 1718, 1771, 3029, 3040, 3054, 3057, 3063, 3068, 3075, 3091, 3112, 3114, 3115, 3118, 3126, 3128, 3134, 3164
Zero-point energy: 149.5 kcal/mol
Entropy at 298.15 K (vibrations below 60 cm^-1 counted as 60): 462.2 J/(mol K)
Rotational constants (GHz): 1.873, 0.608, 0.508

### CC(=O)C/C(C)=C\O, C6H10O2

Harmonic vibrations (cm^-1): 61, 97, 142, 184, 208, 249, 316, 336, 374, 464, 529, 591, 610, 653, 811, 851, 903, 918, 1004, 1038, 1044, 1074, 1148, 1206, 1246, 1269, 1319, 1370, 1399, 1423, 1449, 1468, 1482, 1488, 1489, 1506, 1718, 1751, 3017, 3042, 3047, 3072, 3110, 3112, 3118, 3167, 3189, 3615
Zero-point energy: 95.3 kcal/mol
Entropy at 298.15 K (vibrations below 60 cm^-1 counted as 60): 388.7 J/(mol K)
Rotational constants (GHz): 2.546, 1.798, 1.192

### CC(=O)C/C(C)=C\OC(C)=O, C8H12O3

Harmonic vibrations (cm^-1): 27, 36, 52, 70, 100, 132, 138, 147, 199, 250, 319, 334, 379, 426, 472, 523, 549, 597, 615, 652, 810, 844, 864, 912, 954, 993, 1008, 1040, 1067, 1070, 1079, 1131, 1178, 1235, 1264, 1287, 1307, 1362, 1395, 1411, 1428, 1469, 1479, 1481, 1484, 1487, 1489, 1503, 1737, 1773, 1818, 3034, 3043, 3066, 3067, 3098, 3115, 3129, 3132, 3140, 3165, 3184, 3235
Zero-point energy: 118.3 kcal/mol
Entropy at 298.15 K (vibrations below 60 cm^-1 counted as 60): 478.6 J/(mol K)
Rotational constants (GHz): 1.871, 0.601, 0.491